## Deprotonation enthalpy by substituent, calculated (gas phase, 298.15 K, machine-learned potential, ±0.5 kcal/mol)

| substituent | molecule | product | deprotonation enthalpy (kcal/mol) |
| --- | --- | --- | --- |
| nitro | C#CC(O)C(=O)C[N+](=O)[O-] | C#CC(O)C(=O)[CH-][N+](=O)[O-] | 320.0 |
| 4-fluorophenyl | C#CC(O)C(=O)Cc1ccc(F)cc1 | C#CC(O)C(=O)[CH-]c1ccc(F)cc1 | 335.3 |
| propynyl | C#CC(O)C(=O)CC#CC | C#CC(O)C(=O)[CH-]C#CC | 339.7 |
| isopropenyl | C#CC(O)C(=O)CC(=C)C | C#CC(O)C(=O)[CH-]C(=C)C | 341.2 |
| H | C#CC(O)C(C)=O | C#CC(O)C([CH2-])=O | 353.3 |

| substituent | molecule | product | deprotonation enthalpy (kcal/mol) |
| --- | --- | --- | --- |
| methylsulfonyl | CS(=O)(=O)CCCCCC#N | CS(=O)(=O)CCCC[CH-]C#N | 364.8 |
| bromo | N#CCCCCCBr | N#C[CH-]CCCCBr | 368.6 |
| fluoro | N#CCCCCCF | N#C[CH-]CCCCF | 371.4 |
| ethynyl | C#CCCCCCC#N | C#CCCCC[CH-]C#N | 371.6 |
| cyclopropyl | N#CCCCCCC1CC1 | N#C[CH-]CCCCC1CC1 | 372.8 |